Distorted molecules: computed positions (Å) and forces (meV/Å, ±9); atoms in the order of the SMILES, hydrogens last

**O=C(CCCO)SCc1ccc([N+](=O)[O-])cc1**

Energy above the relaxed shape: 8036 meV

atom  x (Å)   y (Å)   z (Å)   Fx (meV/Å)  Fy (meV/Å)  Fz (meV/Å)
O1    2.430   0.111   1.082   -443        -2414       9673
C2    2.375   0.478   0.036   2153        925         -10667
C3    3.152   -0.372  -1.089  -2804       2241        -2802
C4    2.162   -1.695  -1.454  16784       -1521       4190
C5    0.967   -1.371  -1.744  -14447      722         1573
O6    0.523   -0.551  -2.767  910         852         -1315
S7    1.597   1.971   -0.614  -59         -425        -295
C8    0.645   2.240   0.825   -1248       5025        3583
C9    -0.638  1.508   1.044   1872        -4863       1828
C10   -1.719  1.515   0.165   3361        6562        -3538
C11   -2.737  0.717   0.131   -4260       -998        -615
C12   -2.705  -0.327  1.116   -15125      3725        -12688
N13   -4.022  -1.104  1.173   1041        -2657       -709
O14   -3.945  -2.096  1.898   -490        518         397
O15   -4.933  -0.948  0.366   660         1077        573
C16   -1.882  -0.466  1.911   16987       -4038       14423
C17   -0.591  0.373   1.935   -4188       1509        -2642
H18   3.161   0.319   -2.124  256         -1729       2630
H19   4.167   -0.564  -0.749  -166        -312        -38
H20   2.485   -2.355  -0.487  -1998       1252        -2106
H21   2.810   -2.215  -2.238  -1238       594         473
H22   0.296   -0.935  -0.761  1939        -1342       -1853
H23   0.508   -2.388  -1.908  -574        990         -165
H24   0.589   0.376   -2.488  94          -460        -31
H25   1.334   2.157   1.794   -1442       105         -2152
H26   0.221   3.478   0.858   1701        -3210       -359
H27   -1.573  2.456   -0.659  -915        -2594       2109
H28   -3.665  1.019   -0.509  1881        -1312       1222
H29   -1.782  -1.403  2.627   -836        2178        -1417
H30   0.246   0.170   2.539   596         -397        717

**CC(C)NC(=S)N[C@H]1CO1**

Energy above the relaxed shape: 183 meV

atom  x (Å)   y (Å)   z (Å)   Fx (meV/Å)  Fy (meV/Å)  Fz (meV/Å)
C1    -1.165  1.829   -1.522  18          7           8
C2    -0.575  1.684   -0.127  59          -21         -70
C3    0.656   2.550   0.067   -4          27          -20
N4    -0.211  0.298   0.140   2645        -971        -1191
C5    -1.082  -0.638  0.554   145         -40         -58
S6    -2.682  -0.373  0.918   -18         16          2
N7    -0.538  -1.898  0.659   6           12          0
C8    0.847   -2.095  0.863   -52         -19         28
C9    1.474   -3.299  0.337   -6          -27         5
O10   1.672   -2.036  -0.305  29          9           -22
H11   -2.029  1.179   -1.634  -12         -5          2
H12   -1.479  2.859   -1.693  -1          3           -3
H13   -0.423  1.567   -2.278  2           2           2
H14   -1.335  1.940   0.609   -1          -7          19
H15   1.041   2.465   1.082   4           -8          9
H16   1.446   2.261   -0.630  -14         -3          7
H17   0.412   3.594   -0.124  2           -1          1
H18   0.741   -0.060  -0.308  -2809       1024        1277
H19   -1.177  -2.581  1.029   -5          -17         8
H20   1.288   -1.580  1.710   1           7           1
H21   0.859   -3.995  -0.217  7           4           -2
H22   2.348   -3.704  0.830   3           7           -4

**CCC(C)(C)[N+](=O)[O-]**

Energy above the relaxed shape: 3780 meV

atom  x (Å)   y (Å)   z (Å)   Fx (meV/Å)  Fy (meV/Å)  Fz (meV/Å)
C1    -1.686  -1.372  0.316   3025        -6139       -1065
C2    -1.050  -0.089  0.593   -1063       4000        -393
C3    0.294   0.251   -0.142  -1150       376         4526
C4    1.273   -0.672  0.385   4652        -3045       -5369
C5    0.718   1.620   0.128   -575        5993        1469
N6    0.129   0.107   -1.484  -4909       2971        -7839
O7    0.724   -0.680  -2.134  1809        -2059       -465
O8    -0.780  0.873   -2.187  2666        -1848       3629
H9    -1.792  -1.785  -0.791  102         1683        2020
H10   -1.001  -2.361  0.764   -1434       2730        -1047
H11   -2.565  -1.592  0.837   -1582       352         555
H12   -1.842  0.721   0.352   1383        -968        -123
H13   -0.809  0.198   1.630   -218        -1007       -50
H14   2.439   -0.402  -0.042  -3030       -622        -30
H15   1.056   -1.714  -0.094  739         1558        1819
H16   1.674   -0.558  1.308   -577        -126        3551
H17   0.832   1.933   1.279   378         -1342       -2436
H18   1.528   2.116   -0.532  -720        -1561       1260
H19   -0.122  2.342   -0.110  502         -945        -11

**C=C[C@H](S/C=C/B(O)O)c1ccc(Cl)cc1**

Energy above the relaxed shape: 1026 meV

atom  x (Å)   y (Å)   z (Å)   Fx (meV/Å)  Fy (meV/Å)  Fz (meV/Å)
C1    -0.162  0.410   -2.597  159         -368        -179
C2    -0.138  -0.427  -1.562  1256        -3720       -450
C3    -0.569  -0.040  -0.183  128         -382        34
S4    0.840   -0.089  0.990   -18         14          12
C5    1.909   1.078   0.266   54          25          10
C6    3.026   1.541   0.853   -53         -21         -34
B7    3.952   2.543   0.125   -12         -8          9
O8    5.085   2.950   0.775   7           1           2
O9    3.596   2.973   -1.128  12          16          -11
C10   -1.633  -0.958  0.367   11          -7          1
C11   -2.897  -0.460  0.669   -4          12          -13
C12   -3.898  -1.295  1.151   -11         -10         23
C13   -3.622  -2.641  1.335   19          -12         -15
Cl14  -4.860  -3.691  1.938   1           4           -2
C15   -2.367  -3.161  1.046   -23         5           18
C16   -1.378  -2.316  0.564   1           9           15
H17   0.156   0.098   -3.581  -14         27          28
H18   -0.504  1.431   -2.485  -14         2           75
H19   0.319   -1.749  -1.722  -1502       4408        530
H20   -0.952  0.981   -0.194  15          5           -74
H21   1.638   1.402   -0.733  -2          -1          -4
H22   3.282   1.198   1.848   7           -8          20
H23   5.635   3.567   0.291   2           5           -3
H24   4.204   3.592   -1.532  -7          -8          5
H25   -3.107  0.591   0.525   -2          9           0
H26   -4.879  -0.908  1.386   -6          3           -2
H27   -2.171  -4.212  1.201   0           -4          1
H28   -0.396  -2.716  0.349   -5          3           0

**CC(=O)N/C=C/C=C\c1cccs1**

Energy above the relaxed shape: 561 meV

atom  x (Å)   y (Å)   z (Å)   Fx (meV/Å)  Fy (meV/Å)  Fz (meV/Å)
C1    1.214   -2.489  -3.909  -1380       453         71
C2    0.016   -1.650  -3.400  2547        -589        -715
O3    -0.958  -1.498  -4.060  -2180       104         -991
N4    0.239   -1.013  -2.230  427         177         2021
C5    -0.749  -0.280  -1.540  -1085       -648        -4448
C6    -0.564  0.331   -0.415  -150        1070        2789
C7    -1.573  1.186   0.181   -1431       120         -2101
C8    -1.578  1.781   1.362   2066        -686        1855
C9    -0.537  1.535   2.421   -1743       2322        -1219
C10   0.151   0.453   2.753   283         -3868       -461
C11   0.996   0.604   3.870   1061        27          1009
C12   0.991   1.881   4.383   -943        -501        -1071
S13   -0.126  2.830   3.466   272         587         513
H14   1.377   -2.280  -4.966  49          183         224
H15   0.930   -3.527  -3.839  25          -363        132
H16   2.074   -2.292  -3.310  796         -35         178
H17   1.124   -1.192  -1.753  -682        133         -284
H18   -1.653  -0.101  -2.203  1116        -446        1109
H19   0.329   0.188   0.151   620         -74         194
H20   -2.439  1.427   -0.492  872         -282        628
H21   -2.316  2.478   1.650   -849        547         10
H22   -0.058  -0.542  2.255   477         1317        690
H23   1.612   -0.187  4.316   -390        315         -367
H24   1.495   2.279   5.234   222         140         231

**CC(C)(C)/C=C/C=C/C=C/[N+](=O)[O-]**

Energy above the relaxed shape: 1251 meV

atom  x (Å)   y (Å)   z (Å)   Fx (meV/Å)  Fy (meV/Å)  Fz (meV/Å)
C1    3.421   0.585   -0.931  -1190       2269        1369
C2    2.600   0.184   0.318   -1313       1698        -1909
C3    2.741   -1.230  0.579   608         -1814       -299
C4    3.060   0.949   1.467   2178        2104        3293
C5    1.154   0.612   0.029   2165        -91         345
C6    0.107   -0.189  -0.004  -311        -1130       174
C7    -1.228  0.301   -0.264  1146        -2915       760
C8    -2.261  -0.539  -0.221  -2161       127         -289
C9    -3.622  -0.026  -0.454  -913        -722        -242
C10   -4.734  -0.826  -0.452  1939        6939        -1332
N11   -6.011  -0.222  -0.785  -137        -4927       1917
O12   -6.957  -1.029  -0.721  129         217         -434
O13   -6.112  0.921   -0.946  -366        4619        -1092
H14   4.446   0.442   -0.780  1602        -553        271
H15   3.317   1.695   -1.097  -110        -1030       -28
H16   3.079   0.062   -1.765  -444        -785        -1470
H17   3.789   -1.413  0.805   85          -425        -188
H18   2.175   -1.581  1.411   -517        -112        807
H19   2.406   -1.792  -0.283  259         -415        -214
H20   3.028   2.055   1.377   -54         -511        -515
H21   4.155   0.746   1.768   -1480       31          -660
H22   2.490   0.800   2.404   38          -431        -500
H23   1.125   1.673   -0.128  -608        457         -212
H24   0.260   -1.280  0.218   -393        1170        -344
H25   -1.346  1.302   -0.431  -413        2452        -463
H26   -2.156  -1.618  -0.049  124         556         -5
H27   -3.808  1.045   -0.704  423         -944        333
H28   -4.781  -1.775  -0.314  -287        -5830       924